A molecule relaxed and distorted, calculated positions (Å). Atoms in the order of the SMILES, hydrogens last

**CC(C)(C)CBO**

Relaxed:
20
positions
C -0.116 0.437 -1.533
C -0.514 0.077 -0.103
C -1.957 -0.426 -0.107
C -0.431 1.319 0.784
C 0.395 -1.032 0.445
B 1.940 -0.827 0.591
O 2.554 0.327 0.225
H -0.186 -0.437 -2.184
H 0.904 0.816 -1.575
H -0.782 1.204 -1.932
H -2.054 -1.325 -0.719
H -2.631 0.332 -0.509
H -2.287 -0.669 0.905
H -1.128 2.083 0.436
H 0.572 1.743 0.777
H -0.693 1.073 1.815
H 0.033 -1.338 1.437
H 0.266 -1.939 -0.162
H 2.615 -1.712 1.040
H 3.500 0.300 0.371

141 meV higher:
20
positions
C -0.116 0.437 -1.533
C -0.514 0.077 -0.103
C -1.957 -0.426 -0.107
C -0.431 1.319 0.784
C 0.395 -1.032 0.445
B 1.940 -0.827 0.591
O 2.554 0.327 0.225
H -0.186 -0.437 -2.184
H 0.904 0.816 -1.575
H -0.782 1.204 -1.932
H -2.054 -1.325 -0.719
H -2.631 0.332 -0.509
H -2.287 -0.669 0.905
H -1.128 2.083 0.436
H 0.572 1.743 0.777
H -0.673 1.092 1.734
H 0.033 -1.338 1.437
H 0.266 -1.939 -0.162
H 2.615 -1.712 1.040
H 3.500 0.300 0.371